**Geometry of CS(=O)(=O)C(=O)/C=C\[C@@H](O)c1ccc(C#N)cc1, C12H11NO4S, computed (isolated molecules, Å, at the energy minimum)**

29
CS(=O)(=O)C(=O)/C=C\[C@@H](O)c1ccc(C#N)cc1
C -1.0943 -1.6297 0.7153
C -1.9263 -5.2355 0.3935
C -0.1064 -1.4882 -0.2601
H 1.9060 -0.5604 1.1775
H -2.4633 -2.9696 1.6878
N -2.4263 -6.2644 0.5753
C 0.5291 -0.1337 -0.4639
H 1.9442 1.4762 2.3397
O 0.6424 3.6031 1.9423
H 1.1012 5.2316 -0.3378
C 1.3482 1.4116 1.4375
C -1.3068 -3.9608 0.1722
H -1.3992 -0.7716 1.3006
O 1.1119 2.6804 -1.4994
O 1.4240 -0.1903 -1.5550
S 0.1097 3.1099 -0.5575
H -0.2751 0.5755 -0.6597
C 0.0943 4.8687 -0.5178
C 0.7158 2.7048 1.1413
H -0.0316 -4.6831 -1.3932
H 1.5913 0.7265 -1.8063
C -1.6960 -2.8576 0.9361
H 1.0349 -2.4697 -1.7774
H -0.2510 5.1565 -1.5088
C 0.2774 -2.5892 -1.0184
C -0.3214 -3.8247 -0.8051
H -0.5938 5.2035 0.2503
C 1.2989 0.2448 0.7776
O -1.2380 2.6356 -0.6863

Rotational constants (GHz): 1.037, 0.164, 0.159